**Interaction energies, calculated (gas phase, molecules kept rigid in the shapes that they have in contact, zero with the same shapes far apart, from a machine-learned potential, ±0.1 kcal/mol)**

[C-]#[N+]CC and c1ccoc1, C···C:

distance (Å)  energy (kcal/mol)
3.05          -1.8
3.25          -3.7
3.45          -4.1
3.65          -3.9
3.85          -3.4
4.15          -2.6
4.45          -2.0
4.95          -1.2
5.45          -0.7
6.45          -0.3
7.45          -0.1
9.45          0.0

CCCCCBr and c1cnc[nH]1, Br···N:

distance (Å)  energy (kcal/mol)
3.14          -3.5
3.34          -5.9
3.54          -6.5
3.74          -6.2
3.94          -5.5
4.24          -4.4
4.54          -3.4
5.04          -2.2
5.54          -1.5
6.54          -0.7
7.54          -0.4
9.54          -0.2

CSC and C=O, S···C:

distance (Å)  energy (kcal/mol)
2.68          -2.5
2.88          -4.4
3.08          -4.9
3.28          -4.6
3.48          -4.1
3.78          -3.1
4.08          -2.3
4.58          -1.4
5.08          -0.9
6.08          -0.4
7.08          -0.2
9.08          -0.1

Nc1ccccc1 and NC(N)=O, N···H:

distance (Å)  energy (kcal/mol)
1.73          -5.5
1.93          -9.0
2.13          -9.8
2.33          -9.4
2.53          -8.4
2.83          -6.7
3.13          -5.1
3.63          -3.2
4.13          -2.0
5.13          -0.8
6.13          -0.4
8.13          -0.1

O=[N+]([O-])[C@@H]1CS1 and CO, N···O:

distance (Å)  energy (kcal/mol)
2.45          -2.5
2.65          -5.1
2.85          -5.6
3.05          -5.3
3.25          -4.7
3.55          -3.7
3.85          -2.9
4.35          -1.9
4.85          -1.3
5.85          -0.7
6.85          -0.4
8.85          -0.2

COC[C@@H](F)Br and Nc1ccccc1, Br···N:

distance (Å)  energy (kcal/mol)
3.56          -4.2
3.76          -5.5
3.96          -5.9
4.16          -5.6
4.36          -5.2
4.66          -4.3
4.96          -3.5
5.46          -2.4
5.96          -1.6
6.96          -0.8
7.96          -0.4
9.96          -0.1